Conformers, computed (gas phase, atoms numbered as in the SMILES, hydrogens last, ±0.4 kJ/mol)

C[C@@H](Br)B(O)O:

conformer  shape                                                    ΔE (kJ/mol)
1          C1-C2-B4-O5 -125°; C2-B4-O5-H11 1°; C2-B4-O6-H12 179°    0.00
2          C1-C2-B4-O5 63°; C2-B4-O5-H11 1°; C2-B4-O6-H12 -2°       13.10
3          C1-C2-B4-O5 -27°; C2-B4-O5-H11 -177°; C2-B4-O6-H12 177°  19.03

C[C@@H](Br)C1CCC1:

conformer  shape              ΔE (kJ/mol)
1          C1-C2-C4-C5 172°   0.00
2          C1-C2-C4-C5 -64°   3.40
3          C1-C2-C4-C5 -174°  7.45
4          C1-C2-C4-C5 52°    8.74

C[C@@H](Br)CB(O)O:

conformer  shape                                                                     ΔE (kJ/mol)
1          C1-C2-C4-B5 -55°; C2-C4-B5-O6 141°; C4-B5-O6-H14 177°; C4-B5-O7-H15 -1°   0.00
2          C1-C2-C4-B5 174°; C2-C4-B5-O6 31°; C4-B5-O6-H14 4°; C4-B5-O7-H15 -178°    0.36
3          C1-C2-C4-B5 174°; C2-C4-B5-O6 -157°; C4-B5-O6-H14 1°; C4-B5-O7-H15 7°     12.55
4          C1-C2-C4-B5 177°; C2-C4-B5-O6 140°; C4-B5-O6-H14 178°; C4-B5-O7-H15 179°  15.83
5          C1-C2-C4-B5 69°; C2-C4-B5-O6 18°; C4-B5-O6-H14 178°; C4-B5-O7-H15 -177°   16.97

C[C@@H](Br)CC1CCC1:

conformer  shape                                ΔE (kJ/mol)
1          C1-C2-C4-C5 175°; C2-C4-C5-C6 -168°  0.00
2          C1-C2-C4-C5 67°; C2-C4-C5-C6 170°    2.72
3          C1-C2-C4-C5 174°; C2-C4-C5-C6 -172°  3.91
4          C1-C2-C4-C5 -55°; C2-C4-C5-C6 80°    4.85
5          C1-C2-C4-C5 67°; C2-C4-C5-C6 172°    6.55

C[C@@H](Br)CCCO:

conformer  shape                                                                      ΔE (kJ/mol)
1          C1-C2-C4-C5 174°; C2-C4-C5-C6 -179°; C4-C5-C6-O7 61°; C5-C6-O7-H18 179°    0.00
2          C1-C2-C4-C5 -179°; C2-C4-C5-C6 -63°; C4-C5-C6-O7 66°; C5-C6-O7-H18 51°     0.63
3          C1-C2-C4-C5 174°; C2-C4-C5-C6 -176°; C4-C5-C6-O7 61°; C5-C6-O7-H18 69°     1.58
4          C1-C2-C4-C5 -56°; C2-C4-C5-C6 -175°; C4-C5-C6-O7 -61°; C5-C6-O7-H18 -180°  3.00
5          C1-C2-C4-C5 173°; C2-C4-C5-C6 -180°; C4-C5-C6-O7 176°; C5-C6-O7-H18 61°    3.38

C[C@@H](Br)CCCl:

conformer  shape                                 ΔE (kJ/mol)
1          C1-C2-C4-C5 176°; C2-C4-C5-Cl6 -63°   0.00
2          C1-C2-C4-C5 176°; C2-C4-C5-Cl6 -177°  4.03
3          C1-C2-C4-C5 59°; C2-C4-C5-Cl6 60°     4.75
4          C1-C2-C4-C5 -57°; C2-C4-C5-Cl6 -179°  7.61
5          C1-C2-C4-C5 64°; C2-C4-C5-Cl6 176°    9.32